# Reaction enthalpies from bond strengths (calculated, gas phase, 298.15 K, bond dissociation enthalpies in kcal/mol, ±0.5 kcal/mol)

CCc1cncc(O)c1 + C → CC + Cc1cncc(O)c1: ΔH 2.6 kcal/mol
  broken: C-C in CCc1cncc(O)c1 77.9, C-H in C 104.7
  formed: C-C in CC 90.0, C-H in Cc1cncc(O)c1 90.0

CC(C)C(C)(C)CO + OO → CC(C)C(C)(C)O + OCO: ΔH -61.6 kcal/mol
  broken: C-C in CC(C)C(C)(C)CO 82.6, O-O in OO 50.1
  formed: C-O in CC(C)C(C)(C)O 95.6, C-O in OCO 98.7